Distorted molecules, calculated positions (Å) and forces (eV/Å, ±0.009). Atoms in the order of the SMILES, hydrogens last

**O=C(CB(O)O)C(=O)C[N+](=O)[O-]**

Energy above the relaxed shape: 1.100 eV

18
positions, forces
O -1.795 -0.354 0.783 -1.950 0.098 0.748
C -0.610 -0.336 0.863 0.308 -1.326 -4.459
C 0.216 0.346 1.788 4.175 -0.923 -0.904
B 1.135 1.553 1.264 0.560 0.233 -2.296
O 2.182 1.418 0.301 -1.778 -0.450 1.820
O 0.740 2.795 1.631 0.626 0.078 0.153
C 0.085 -1.136 -0.396 0.970 0.785 3.570
O 1.276 -1.326 -0.370 0.558 -0.014 -0.439
C -0.782 -1.742 -1.387 -3.809 -0.066 -1.654
N -1.390 -0.578 -2.203 -2.633 0.012 -0.072
O -0.905 0.550 -2.029 -0.587 -1.531 -0.659
O -2.432 -0.876 -2.884 3.038 1.068 1.484
H 0.953 -0.419 2.124 -0.324 0.382 0.118
H -0.366 0.639 2.549 -1.942 1.189 2.929
H 2.215 0.484 0.038 0.225 0.324 0.014
H 1.319 3.482 1.271 -0.250 -0.277 0.089
H -1.722 -2.344 -1.039 2.023 1.214 -0.312
H -0.283 -2.257 -2.172 0.792 -0.794 -0.130

**C=CCC/N=C/N**

Energy above the relaxed shape: 0.589 eV

17
positions, forces
C -1.076 -1.347 -2.175 0.053 0.022 -0.014
C -0.425 -1.202 -1.021 0.063 0.402 0.217
C 1.006 -0.784 -0.906 1.012 0.626 0.179
C 1.292 0.584 -0.179 -9.628 -1.965 -0.174
N 0.711 0.447 1.192 1.168 0.155 -0.318
C -0.213 1.237 1.551 0.226 0.071 -0.371
N -0.678 1.292 2.843 -0.081 -0.104 -0.019
H -0.581 -1.179 -3.124 -0.006 0.013 0.008
H -2.116 -1.639 -2.204 0.020 -0.034 0.010
H -0.951 -1.376 -0.090 -0.003 -0.010 0.003
H 1.449 -0.706 -1.900 -0.001 -0.144 -0.100
H 1.567 -1.536 -0.348 -0.022 -0.118 -0.050
H 0.625 1.332 -0.732 1.257 -0.437 0.427
H 2.222 0.821 -0.172 5.929 1.466 0.182
H -0.672 1.966 0.877 0.032 0.075 0.012
H -0.411 0.512 3.419 0.012 -0.002 0.009
H -1.623 1.607 2.967 -0.033 -0.016 -0.002